Acidities (computed, gas phase, 298.15 K, ±1.9 kJ/mol):

**C=CC1CNCC1Br**

| ion formed | atom | deprotonation enthalpy (kJ/mol) |
| --- | --- | --- |
| C=CC1C[N-]CC1Br | N | 1570 |

**C=C(CO)n1ccnc1**

| ion formed | atom | deprotonation enthalpy (kJ/mol) |
| --- | --- | --- |
| C=C(C[O-])n1ccnc1 | O | 1503 |

**CNC(=O)CS(C)(=O)=O**

| ion formed | atom | deprotonation enthalpy (kJ/mol) |
| --- | --- | --- |
| CNC(=O)[CH-]S(C)(=O)=O | C | 1441 |
| C[N-]C(=O)CS(C)(=O)=O | N | 1451 |
| [CH2-]S(=O)(=O)CC(=O)NC | C | 1495 |

**CSCN=CCN**

| ion formed | atom | deprotonation enthalpy (kJ/mol) |
| --- | --- | --- |
| CSCN=CC[NH-] | N | 1613 |

**OCC1=NOCC1**

| ion formed | atom | deprotonation enthalpy (kJ/mol) |
| --- | --- | --- |
| [O-]CC1=NOCC1 | O | 1528 |

**[N-]=[N+]=CC(=O)CCl**

| ion formed | atom | deprotonation enthalpy (kJ/mol) |
| --- | --- | --- |
| [N-]=[N+]=CC(=O)[CH-]Cl | C | 1486 |

**N#CCC1OC1CCO**

| ion formed | atom | deprotonation enthalpy (kJ/mol) |
| --- | --- | --- |
| N#CCC1OC1CC[O-] | O | 1502 |